**Enthalpies of homolysis (computed, gas phase, 298.15 K, machine-learned potential, ±0.02 eV)**

**O=CC(S)C=CC(F)F**

bond	radicals formed	enthalpy of homolysis (eV)
C-H	O=CC(S)C=[C]C(F)F + hydrogen atom ([H])	4.887
C-H	O=CC(S)[C]=CC(F)F + hydrogen atom ([H])	4.811
C-C	[CH]=CC(S)C=O + F[CH]F	4.574
C-F	O=CC(S)C=C[CH]F + fluorine atom ([F])	4.556
C-H	O=[C]C(S)C=CC(F)F + hydrogen atom ([H])	3.940
C-H	O=CC(S)C=C[C](F)F + hydrogen atom ([H])	3.897
S-H	O=CC([S])C=CC(F)F + hydrogen atom ([H])	3.818
C-C	O=C[CH]S + [CH]=CC(F)F	3.525
C-H	O=C[C](S)C=CC(F)F + hydrogen atom ([H])	3.319
C-C	formyl radical ([CH]=O) + FC(F)C=C[CH]S	2.779
C-S	O=C[CH]C=CC(F)F + sulfanyl radical ([SH])	2.362

**CC(=O)ONC(N)=O**

bond	radicals formed	enthalpy of homolysis (eV)
N-H	CC(=O)ONC([NH])=O + hydrogen atom ([H])	4.816
C-H	[CH2]C(=O)ONC(N)=O + hydrogen atom ([H])	4.281
C-N	CC(=O)ON[C]=O + amino radical ([NH2])	4.262
C-C	methyl radical ([CH3]) + NC(=O)NO[C]=O	4.156
N-H	CC(=O)O[N]C(N)=O + hydrogen atom ([H])	4.047
C-N	CC(=O)O[NH] + N[C]=O	3.429
C-O	acetyl radical (C[C]=O) + NC(=O)N[O]	2.840
N-O	CC([O])=O + [NH]C(N)=O	2.519